Isomers, calculated (gas phase, 298.15 K)

**C7H13NO2 (±0.2 kcal/mol)**

isomer	enthalpy above the lowest of these (kcal/mol)
CN(C)C/C=C/C(=O)CO	0.0
CN(C)C/C=C\C(=O)CO	1.2

**C14H20N6O2S2 (±1 kcal/mol)**

isomer	enthalpy above the lowest of these (kcal/mol)
CN[C@]1(S(C)(=O)=O)NC[C@H](CNc2ccnc3ccnnc23)CS1	0.0
N#C[C@H]1C[C@H]2[C@H](S)[C@@H](CS(N)(=O)=O)C[C@@H](/C=C\n3ncnn3)[C@H]2C1	3.4

**C10H10N8O2 (±0.3 kcal/mol)**

isomer	enthalpy above the lowest of these (kcal/mol)
CC(=O)N/C(=C\c1nnc[nH]1)c1ncc(/C=N/O)nn1	0.0
CC(=O)N/C(=C\c1nnc[nH]1)c1ncc(/C=N\O)nn1	1.9
CC(=O)N/C(=C/c1nnc[nH]1)c1ncc(/C=N/O)nn1	3.6
CC(=O)N/C(=C/c1nnc[nH]1)c1ncc(/C=N\O)nn1	5.9

**C10H10N2O2 (±0.6 kcal/mol)**

isomer	enthalpy above the lowest of these (kcal/mol)
CC(=O)Oc1cc2cccc(N)c2[nH]1	0.0
CC(=O)Nc1ccc2cc(N)oc2c1	1.2
COc1ccc2nc(C(C)=O)[nH]c2c1	7.9
CN[C@H](C(=O)O)c1ccc(C#N)cc1	9.3
N#CCOC(=O)NCc1ccccc1	9.7
NC(=O)CC(=C=O)c1ccc(N)cc1	12.2
COC(=O)c1cccc(NCC#N)c1	16.5
COCC(=O)Nc1cccc(C#N)c1	17.5
COc1cccc(C(=O)NCC#N)c1	19.9
CCc1c[nH]c2cc([N+](=O)[O-])ccc12	63.5
CCc1cccc2cc([N+](=O)[O-])[nH]c12	65.0
NCC=C=Cc1ccc([N+](=O)[O-])cc1	108.0

**C5H10BNO3 (±0.2 kcal/mol)**

isomer	enthalpy above the lowest of these (kcal/mol)
C/N=C(\CB(O)O)[C@H]1CO1	0.0
C/N=C(/CB(O)O)[C@H]1CO1	1.8

**C10H10BrNO (±0.2 kcal/mol)**

isomer	enthalpy above the lowest of these (kcal/mol)
Nc1ccc(/C=C/[C@H](Br)C=O)cc1	0.0
Nc1ccc(/C=C\[C@H](Br)C=O)cc1	1.4

**C12H16N2 (±0.6 kcal/mol)**

isomer	enthalpy above the lowest of these (kcal/mol)
C=C[C@H](C)N/C=C\c1ccc(N)cc1	0.0
C=C[C@H](N/C=C/C)c1ccc(N)cc1	3.7

**C7H16N2 (±0.19 kcal/mol)**

isomer	enthalpy above the lowest of these (kcal/mol)
CC(C)/C=C/N(C)CN	0.0
CC(C)/C=C\N(C)CN	4.6